Calculated isomers of C8H11BrO3 (gas phase, 298.15 K, machine-learned potential, ±0.01 eV)

isomer,enthalpy above the lowest of these (eV)
CC(=O)O[C@@H]1C[C@@H](Br)CCC1=O,0.000
CC(=O)O[C@@H]1C[C@H](Br)CCC1=O,0.024